Heats of reaction (computed, gas phase, 298.15 K, ±2 kJ/mol)

reaction                                               reaction enthalpy (kJ/mol)  ΔG (kJ/mol)
COCC1=CCC1 + O ⇌ COCC1CCC1O                            -67.7                       -16.2
COCC1=CCC1 + ClCl ⇌ ClCOCC1=CCC1 + Cl                  -137.5                      -134.1
COCC1=CCC1 + ClCl ⇌ COC(Cl)C1=CCC1 + Cl                -141.9                      -139.5
COCC1=CCC1 + O ⇌ COCC1(O)CCC1                          -77.9                       -27.4
COCC1=CCC1 + Br ⇌ COCC1(Br)CCC1                        -94.2                       -46.5
COCC1=CCC1 + Cl ⇌ COCC1CCC1Cl                          -87.7                       -41.5
COCC1=CCC1 + Br ⇌ COCC1CCC1Br                          -95.4                       -49.1
COCC1=CCC1 + BrBr ⇌ COCC1(Br)CCC1Br                    -147.6                      -96.5
COCC1C=CC1 + Br ⇌ COCC1CCC1Br                          -98.8                       -53.7
COCC1C=CC1 + ClCl ⇌ COCC1C=CC1Cl + Cl                  -129.0                      -127.6
COCC1C=CC1 + BrBr ⇌ COCC1CC(Br)C1Br                    -148.1                      -99.2
COCC1C=CC1 + Cl ⇌ COCC1CC(Cl)C1                        -87.4                       -42.3
COCC1C=CC1 + Br ⇌ COCC1CC(Br)C1                        -94.6                       -49.1
COCC1C=CC1 + O ⇌ COCC1CC(O)C1                          -69.3                       -19.2
COCC1C=CC1 + O ⇌ COCC1CCC1O                            -71.2                       -20.8
COCC1C=CC1 + Cl ⇌ COCC1CCC1Cl                          -91.1                       -46.2
CP(C)C1=CC(C=O)C1 + Cl ⇌ CP(C)C1CC(C=O)C1Cl            -72.3                       -25.1
CP(C)C1=CC(C=O)C1 + NO ⇌ CP(C)C1=CC(C=NO)C1 + O        -54.8                       -48.3
CP(C)C1=CC(C=O)C1 + CO ⇌ COC(O)C1C=C(P(C)C)C1          -54.6                       0.6
CP(C)C1=CC(C=O)C1 + CN ⇌ CN=CC1C=C(P(C)C)C1 + O        -21.2                       -14.8
CP(C)C1=CC(C=O)C1 + ClCl ⇌ CP(CCl)C1=CC(C=O)C1 + Cl    -113.7                      -110.1
CP(C)C1=CC(C=O)C1 + O ⇌ CP(C)C1(O)CC(C=O)C1            -55.8                       -6.2
CP(C)C1=CC(C=O)C1 + C ⇌ C=O + CC1C=C(P(C)C)C1          43.5                        39.1
CP(C)C1=CC(C=O)C1 + ClCl ⇌ CP(C)C1=CC(Cl)(C=O)C1 + Cl  -126.9                      -123.9
CS(=O)(=O)C1=CCC1 + Br ⇌ CS(=O)(=O)C1(Br)CCC1          -95.8                       -46.6
CS(=O)(=O)C1=CCC1 + O ⇌ CS(=O)(=O)C1(O)CCC1            -92.1                       -40.8
CS(=O)(=O)C1=CCC1 + ClCl ⇌ CS(=O)(=O)C1=CCC1Cl + Cl    -129.5                      -126.2
CS(=O)(=O)C1=CCC1 + Cl ⇌ CS(=O)(=O)C1(Cl)CCC1          -89.5                       -40.6
CS(=O)(=O)C1=CCC1 + Br ⇌ CS(=O)(=O)C1CCC1Br            -108.3                      -60.8
CS(=O)(=O)C1=CCC1 + O ⇌ CS(=O)(=O)C1CCC1O              -89.6                       -36.4
CS(=O)(=O)C1=CCC1 + Cl ⇌ CS(=O)(=O)C1CCC1Cl            -101.0                      -53.9
CS(=O)(=O)C1=CCC1 + [H][H] ⇌ CS(=O)(=O)C1CCC1          -153.7                      -115.4